# Computed electron affinities of radicals (isolated molecules, 298.15 K, ±0.03 eV)

radical: anion; electron affinity (eV)
COC(=O)[C](CCC(C)=O)OC(C)=O: COC(=O)[C-](CCC(C)=O)OC(C)=O; 1.850
[CH2]C(=O)OC(COC)C[Si](C)(C)C: [CH2-]C(=O)OC(COC)C[Si](C)(C)C; 2.019
COC(=O)C(C[CH]C(C)=O)OC(C)=O: COC(=O)C(C[CH-]C(C)=O)OC(C)=O; 2.034
[CH2]C(=O)CCC(OC(C)=O)C(=O)OC: [CH2-]C(=O)CCC(OC(C)=O)C(=O)OC; 2.075
[CH2]C(=O)OC(COC)COc1ccccc1: [CH2-]C(=O)OC(COC)COc1ccccc1; 2.114
[CH2]C(=O)OC(CC(=O)OC)c1ccc(F)cc1: [CH2-]C(=O)OC(CC(=O)OC)c1ccc(F)cc1; 2.135
[CH2]C(=O)CC(CC(=O)OC)OC(C)=O: [CH2-]C(=O)CC(CC(=O)OC)OC(C)=O; 2.146
[CH2]C(=O)OC(CCC(C)=O)C(=O)OC: [CH2-]C(=O)OC(CCC(C)=O)C(=O)OC; 2.150
[CH2]C(=O)OC(CC(C)=O)CC(=O)OC: [CH2-]C(=O)OC(CC(C)=O)CC(=O)OC; 2.164
[CH2]C(=O)OC(COC(F)(F)F)OC: [CH2-]C(=O)OC(COC(F)(F)F)OC; 2.261
[CH2]C(=O)OC(COC)C(F)(F)F: [CH2-]C(=O)OC(COC)C(F)(F)F; 2.275
COC(=O)CC([CH]C(C)=O)OC(C)=O: COC(=O)CC([CH-]C(C)=O)OC(C)=O; 2.313
COC(=O)[CH]C(CC(C)=O)OC(C)=O: COC(=O)[CH-]C(CC(C)=O)OC(C)=O; 2.349
[CH2]S(=O)(=O)CC(OC)OC(C)=O: [CH2-]S(=O)(=O)CC(OC)OC(C)=O; 2.387
[CH2]C(=O)OC(CS(C)(=O)=O)OC: [CH2-]C(=O)OC(CS(C)(=O)=O)OC; 2.421
COC(=O)[CH]C(OC(C)=O)c1ccc(F)cc1: COC(=O)[CH-]C(OC(C)=O)c1ccc(F)cc1; 2.431
COC([CH]S(C)(=O)=O)OC(C)=O: COC([CH-]S(C)(=O)=O)OC(C)=O; 2.623